Distorted molecules, computed positions (Å) and forces (kJ/mol/Å, ±0.9). Atoms in the order of the SMILES, hydrogens last

O=CCC(=S)Cl:

Energy above the relaxed shape: 36.1 kJ/mol

atom  x (Å)   y (Å)   z (Å)   Fx (kJ/mol/Å)  Fy (kJ/mol/Å)  Fz (kJ/mol/Å)
O1    -0.011  1.069   2.049   3.6            0.4            -3.5
C2    -0.458  0.455   1.118   -14.2          -5.7           0.6
C3    0.109   0.544   -0.293  -517.3         -301.9         -19.8
C4    0.286   -0.835  -0.854  -11.4          -4.4           -1.2
S5    -0.820  -1.646  -1.693  1.3            -1.2           0.0
Cl6   1.806   -1.542  -0.393  1.0            2.6            0.2
H7    -1.334  -0.207  1.225   0.2            -0.6           1.6
H8    0.933   1.027   -0.262  541.9          315.9          20.2
H9    -0.625  1.071   -0.903  -5.4           -5.1           1.8

C=CC[C@@H](C=C)C[C@H](C=C)CN:

Energy above the relaxed shape: 503.9 kJ/mol

atom  x (Å)   y (Å)   z (Å)   Fx (kJ/mol/Å)  Fy (kJ/mol/Å)  Fz (kJ/mol/Å)
C1    2.612   1.745   -2.656  -1053.0        483.4          578.2
C2    2.373   1.643   -1.253  270.7          -146.4         -313.7
C3    1.194   2.182   -0.594  -256.3         217.2          183.6
C4    0.369   1.135   0.259   383.4          62.7           301.9
C5    -0.576  1.847   1.262   55.0           -109.7         -485.2
C6    -0.540  1.625   2.536   -371.5         305.8          10.0
C7    -0.284  0.129   -0.624  240.0          270.3          -342.1
C8    -0.910  -0.979  -0.004  -170.8         -502.9         279.8
C9    -0.016  -1.926  0.845   457.5          63.3           -362.4
C10   -0.032  -2.162  2.136   328.8          -182.1         -211.3
C11   -1.671  -1.934  -0.972  14.8           -14.4          247.6
N12   -2.492  -2.921  -0.237  -202.2         -150.0         -290.2
H13   3.343   1.385   -3.065  765.6          -369.3         -421.6
H14   1.747   2.318   -3.428  259.6          -167.1         254.5
H15   3.191   0.986   -0.539  -234.0         198.1          -207.0
H16   0.441   2.902   -1.109  105.5          -178.3         -69.3
H17   1.468   3.025   0.078   57.6           -86.6          45.7
H18   1.281   0.623   0.972   -238.7         90.7           -171.2
H19   -1.349  2.394   0.663   31.7           -22.2          119.9
H20   0.226   1.183   2.995   244.3          -185.6         178.6
H21   -1.340  2.191   3.028   55.5           -57.3          75.9
H22   -0.946  0.828   -1.227  -1.4           -130.5         31.4
H23   0.544   -0.183  -1.398  -145.5         23.8           124.3
H24   -1.619  -0.720  0.792   -41.7          58.4           -51.8
H25   1.035   -2.276  0.254   -279.9         69.2           126.6
H26   -0.817  -1.829  2.582   -449.4         191.7          339.8
H27   0.714   -2.739  2.651   3.5            -12.2          -0.3
H28   -1.049  -2.407  -1.664  143.9          -50.9          -104.3
H29   -2.290  -1.293  -1.474  -187.3         126.0          -151.3
H30   -1.911  -3.536  0.309   26.3           -22.6          -1.6
H31   -3.014  -3.603  -1.039  187.8          227.7          285.8

C1=C(c2cccs2)[C@@H]1C1CC1:

Energy above the relaxed shape: 84.4 kJ/mol

atom  x (Å)   y (Å)   z (Å)   Fx (kJ/mol/Å)  Fy (kJ/mol/Å)  Fz (kJ/mol/Å)
C1    -1.328  -0.461  -1.886  1.1            0.4            5.4
C2    -0.948  0.151   -0.801  -7.1           37.8           -31.2
C3    -0.636  1.338   -0.070  17.7           92.8           35.0
C4    -0.253  1.434   1.246   17.1           23.1           53.8
C5    -0.027  2.772   1.658   30.6           -61.2          125.7
C6    -0.243  3.670   0.649   203.6          306.2          624.6
S7    -0.662  2.991   -0.628  -273.2         -396.1         -845.7
C8    -1.059  -1.347  -0.701  0.4            -1.8           -0.6
C9    0.155   -2.224  -0.639  3.0            2.2            2.3
C10   1.006   -2.236  0.602   0.9            -0.7           -1.7
C11   1.524   -1.613  -0.667  -2.8           0.0            1.4
H12   -1.633  -0.418  -2.914  0.4            -0.6           1.1
H13   -0.145  0.569   1.882   2.1            2.1            7.3
H14   0.280   3.057   2.651   0.7            -5.7           4.5
H15   -0.146  4.741   0.684   5.6            2.2            18.6
H16   -1.918  -1.751  -0.166  1.2            0.3            0.3
H17   0.050   -3.178  -1.141  -1.1           -0.1           0.0
H18   0.720   -1.569  1.402   -0.2           0.6            -0.5
H19   1.435   -3.173  0.922   0.1            -0.6           0.7
H20   1.580   -0.535  -0.705  -0.6           0.2            -0.2
H21   2.305   -2.128  -1.203  0.8            -0.9           -0.5